# Calculated vibrations (gas phase, harmonic)

## CO[C@@H]1CC[C@@H](/C=N/[C@@H]2CC[C@@H]3CCCO[C@@H]32)CN1C(C)C, C18H32N2O2

Vibrational wavenumbers, cm⁻¹: 13, 28, 42, 46, 71, 80, 97, 104, 120, 148, 153, 182, 201, 205, 210, 236, 246, 262, 269, 298, 316, 339, 345, 354, 370, 395, 432, 446, 468, 486, 494, 499, 527, 578, 585, 646, 682, 685, 721, 784, 832, 837, 851, 879, 883, 885, 906, 908, 919, 924, 926, 942, 956, 967, 983, 991, 999, 1013, 1028, 1033, 1060, 1080, 1082, 1088, 1117, 1119, 1124, 1137, 1148, 1152, 1159, 1165, 1178, 1181, 1197, 1204, 1222, 1224, 1227, 1242, 1250, 1254, 1275, 1285, 1289, 1289, 1307, 1309, 1322, 1329, 1341, 1350, 1352, 1361, 1364, 1367, 1375, 1379, 1384, 1389, 1397, 1399, 1400, 1411, 1415, 1427, 1430, 1440, 1466, 1482, 1485, 1491, 1492, 1494, 1494, 1500, 1501, 1508, 1510, 1514, 1518, 1525, 1525, 1719, 2942, 2965, 2967, 2970, 2987, 2989, 2991, 3019, 3026, 3033, 3034, 3037, 3038, 3040, 3042, 3055, 3060, 3067, 3069, 3072, 3090, 3093, 3100, 3104, 3106, 3108, 3112, 3113, 3119, 3124, 3125, 3136
Zero-point energy: 1284.6 kJ/mol
Entropy at 298.15 K (vibrations below 60 cm^-1 counted as 60): 648.3 J/(mol K)
Rotational constants (GHz): 0.567, 0.118, 0.110

## CO[C@@H]1CC[C@@H](/C=N\[C@@H]2CC[C@H]3CCCO[C@@H]32)CN1C(C)C, C18H32N2O2

Vibrational wavenumbers, cm⁻¹: 13, 28, 31, 36, 62, 63, 82, 115, 130, 140, 182, 188, 196, 225, 250, 264, 277, 283, 330, 341, 347, 350, 357, 375, 382, 406, 434, 451, 457, 490, 499, 500, 548, 574, 605, 611, 651, 668, 757, 759, 789, 821, 839, 862, 865, 882, 902, 915, 926, 929, 934, 959, 968, 969, 973, 979, 987, 1014, 1039, 1046, 1068, 1090, 1091, 1102, 1113, 1120, 1128, 1135, 1140, 1151, 1154, 1166, 1171, 1186, 1188, 1196, 1204, 1208, 1224, 1244, 1245, 1260, 1266, 1269, 1296, 1301, 1310, 1320, 1327, 1336, 1342, 1344, 1345, 1359, 1365, 1372, 1377, 1379, 1380, 1394, 1395, 1400, 1403, 1409, 1419, 1422, 1424, 1435, 1483, 1483, 1484, 1490, 1491, 1494, 1496, 1501, 1504, 1507, 1508, 1510, 1513, 1518, 1535, 1704, 2926, 2957, 2964, 2978, 3000, 3006, 3010, 3023, 3037, 3038, 3038, 3043, 3044, 3048, 3049, 3055, 3059, 3070, 3076, 3088, 3092, 3095, 3103, 3104, 3104, 3109, 3117, 3121, 3128, 3129, 3138, 3181
Zero-point energy: 1287.1 kJ/mol
Entropy at 298.15 K (vibrations below 60 cm^-1 counted as 60): 640.7 J/(mol K)
Rotational constants (GHz): 0.544, 0.145, 0.132

## CO[C@@H]1CC[C@H](/C=N/[C@@H]2CC[C@@H]3CCCO[C@@H]32)CN1C(C)C, C18H32N2O2

Vibrational wavenumbers, cm⁻¹: 11, 26, 28, 61, 71, 85, 104, 112, 113, 143, 176, 193, 204, 221, 223, 233, 236, 250, 252, 305, 312, 319, 333, 354, 372, 400, 417, 427, 468, 491, 502, 513, 550, 576, 600, 623, 648, 669, 691, 798, 826, 841, 845, 867, 878, 888, 892, 910, 921, 927, 933, 949, 957, 969, 979, 993, 1002, 1014, 1029, 1036, 1064, 1072, 1079, 1093, 1108, 1118, 1123, 1134, 1140, 1148, 1154, 1158, 1177, 1185, 1196, 1204, 1220, 1222, 1223, 1243, 1247, 1255, 1280, 1281, 1299, 1306, 1310, 1312, 1320, 1333, 1336, 1345, 1352, 1355, 1364, 1372, 1372, 1380, 1386, 1390, 1394, 1397, 1399, 1407, 1411, 1415, 1424, 1432, 1477, 1481, 1490, 1491, 1493, 1494, 1495, 1497, 1503, 1508, 1510, 1513, 1517, 1519, 1520, 1728, 2964, 2969, 2976, 2990, 3013, 3018, 3019, 3024, 3033, 3035, 3036, 3039, 3040, 3041, 3045, 3049, 3056, 3066, 3069, 3082, 3088, 3091, 3096, 3098, 3100, 3103, 3107, 3117, 3117, 3124, 3131, 3147
Zero-point energy: 1284.9 kJ/mol
Entropy at 298.15 K (vibrations below 60 cm^-1 counted as 60): 646.8 J/(mol K)
Rotational constants (GHz): 0.490, 0.126, 0.118

## NCc1ncccc1S, C6H8N2S

Vibrational wavenumbers, cm⁻¹: 105, 126, 197, 234, 290, 337, 375, 438, 459, 479, 539, 607, 685, 770, 807, 835, 872, 952, 968, 994, 997, 1057, 1073, 1102, 1153, 1173, 1238, 1265, 1276, 1336, 1420, 1466, 1483, 1508, 1606, 1619, 1656, 2607, 3036, 3086, 3179, 3190, 3211, 3500, 3586
Zero-point energy: 352.3 kJ/mol
Entropy at 298.15 K (vibrations below 60 cm^-1 counted as 60): 374.8 J/(mol K)
Rotational constants (GHz): 1.976, 1.330, 0.840

## C[C@@]1(/C=N/O)S[C@H](OC(F)(F)F)S[C@@H](B(O)O)[C@@H]1OC(F)(F)F, C8H10BF6NO5S2

Vibrational wavenumbers, cm⁻¹: 17, 28, 37, 44, 46, 52, 58, 67, 88, 113, 127, 147, 177, 194, 212, 216, 229, 254, 264, 282, 292, 312, 326, 347, 400, 415, 421, 438, 447, 468, 470, 479, 500, 519, 521, 573, 610, 621, 632, 635, 645, 661, 676, 685, 740, 757, 810, 849, 853, 885, 897, 929, 953, 971, 994, 1022, 1034, 1047, 1069, 1091, 1116, 1154, 1167, 1184, 1194, 1207, 1223, 1238, 1257, 1279, 1293, 1315, 1321, 1352, 1373, 1380, 1410, 1413, 1440, 1464, 1494, 1504, 1694, 3049, 3063, 3092, 3100, 3128, 3144, 3150, 3837, 3846, 3867
Zero-point energy: 558.6 kJ/mol
Entropy at 298.15 K (vibrations below 60 cm^-1 counted as 60): 680.2 J/(mol K)
Rotational constants (GHz): 0.335, 0.145, 0.112

## C[C@@]1(/C=N/O)S[C@H](OC(F)(F)F)S[C@@H](B(O)O)[C@H]1OC(F)(F)F, C8H10BF6NO5S2

Vibrational wavenumbers, cm⁻¹: 16, 30, 36, 40, 49, 58, 66, 78, 108, 120, 128, 159, 174, 191, 202, 223, 228, 254, 263, 274, 304, 315, 349, 364, 402, 405, 417, 419, 454, 458, 473, 486, 507, 527, 553, 596, 602, 615, 626, 630, 633, 657, 675, 700, 738, 758, 790, 822, 866, 881, 891, 950, 956, 978, 992, 1014, 1022, 1028, 1040, 1114, 1116, 1154, 1178, 1189, 1197, 1215, 1231, 1258, 1269, 1271, 1300, 1304, 1310, 1338, 1348, 1385, 1397, 1416, 1441, 1450, 1496, 1501, 1685, 3027, 3059, 3069, 3098, 3138, 3145, 3160, 3838, 3839, 3856
Zero-point energy: 558.5 kJ/mol
Entropy at 298.15 K (vibrations below 60 cm^-1 counted as 60): 673.8 J/(mol K)
Rotational constants (GHz): 0.309, 0.159, 0.142